Computed isomers (isolated molecules, 298.15 K):

**C10H12O2 (±0.01 eV)**

isomer: ΔH relative to the lowest isomer listed (eV)
C#CC[C@@H]1C[C@@H]1/C=C\CC(=O)O: 0.046
C#CC[C@@H]1C[C@H]1/C=C\CC(=O)O: 0.018
C#CC[C@@H]1C[C@@H]1/C=C/CC(=O)O: 0.011
C#CC[C@@H]1C[C@H]1/C=C/CC(=O)O: 0.000

**C7H6N2O3S2 (±0.03 eV)**

Cc1nc(C=O)c([N+](=O)[O-])c(S)c1S: 1.801
O=S(=O)(Nc1nccs1)c1ccco1: 0.000

**C13H23FN2O2Si (±0.013 eV)**

C#C[C@@H]1CN[C@](F)(N(C)C[Si](C)(C)C)[C@H](C(=O)O)C1: 0.127
C#C[C@@H]1CN[C@@](F)(N(C)C[Si](C)(C)C)[C@H](C(=O)O)C1: 0.118
C#C[C@@H]1CN[C@](F)(N(C)C[Si](C)(C)C)[C@@H](C(=O)O)C1: 0.080
C#C[C@@H]1CN[C@@](F)(N(C)C[Si](C)(C)C)[C@@H](C(=O)O)C1: 0.000

**C11H15NO2S (±0.03 eV)**

C/N=C(\Cc1ccc(OC)cc1)[S@@](C)=O: 2.332
O=S(=O)(CC1CC1)NCc1ccccc1: 1.598
C[S@@](=O)CC(=N)OCCc1ccccc1: 1.501
Cc1ccc(COC(=N)C[S@@](C)=O)cc1: 1.422
C[S@@](=O)[C@H](CC=O)Cc1ccc(N)cc1: 1.332
C[S@@](=O)CN(C=O)CCc1ccccc1: 1.112
CSCOC(=O)NCCc1ccccc1: 0.101
CSCNC(=O)OCCc1ccccc1: 0.000

**C7H12O3 (±0.009 eV)**

CO[C@@H]1CCC[C@H](C=O)O1: 0.057
CO[C@@H]1CCC[C@@H](C=O)O1: 0.000

**C9H16N2O2 (±0.01 eV)**

COC(=O)N1CCC[C@@H]2CCN[C@H]21: 0.237
COC(=O)N1CCC[C@@H]2CCN[C@@H]21: 0.000

**C12H16O2 (±0.03 eV)**

COCc1cccc(CCC(C)=O)c1: 1.405
CCc1cccc(CCC(=O)OC)c1: 0.498
CCCCc1cccc(C(=O)OC)c1: 0.496
CC(C)c1cccc(CCC(=O)O)c1: 0.020
CC(C)CCc1cccc(C(=O)O)c1: 0.000

**C11H15F4NO2 (±0.012 eV)**

C#CO[C@@](F)(CC)N1C[C@H](OCC(F)F)C[C@@H]1F: 0.102
C#CO[C@@](F)(CC)N1C[C@@H](OCC(F)F)C[C@H]1F: 0.088
C#CO[C@@](F)(CC)N1C[C@@H](OCC(F)F)C[C@@H]1F: 0.054
C#CO[C@@](F)(CC)N1C[C@H](OCC(F)F)C[C@H]1F: 0.000